# Bond strengths, computed (gas phase, 298.15 K, ±1.9 kJ/mol)

## O=C(B(O)O)C1CO1

| bond | radicals formed | bond dissociation enthalpy (kJ/mol) |
| --- | --- | --- |
| C-C | O=[C]B(O)O + [CH]1CO1 | 346.5 |
| C-B | O=[C]C1CO1 + O[B]O | 386.0 |
| C-H | O=C(B(O)O)[C]1CO1 + [H] | 386.6 |
| C-H | O=C(B(O)O)C1[CH]O1 + [H] | 430.4 |
| O-H | [O]B(O)C(=O)C1CO1 + [H] | 457.4 |
| B-O | O=C([B]O)C1CO1 + [OH] | 631.2 |

## O=C(C(F)F)C1CO1

| bond | radicals formed | bond dissociation enthalpy (kJ/mol) |
| --- | --- | --- |
| C-C | O=[C]C1CO1 + F[CH]F | 340.7 |
| C-C | O=[C]C(F)F + [CH]1CO1 | 374.1 |
| C-H | O=C([C](F)F)C1CO1 + [H] | 390.8 |
| C-H | O=C([C]1CO1)C(F)F + [H] | 398.9 |
| C-H | O=C(C(F)F)C1[CH]O1 + [H] | 437.0 |
| C-F | O=C([CH]F)C1CO1 + [F] | 445.8 |